Calculated conformers (gas phase, atoms numbered as in the SMILES, hydrogens last, ±0.4 kJ/mol):

NC(=O)[C@@H]1CSCS1:

conformer,shape,relative energy (kJ/mol)
1,H9-N1-C2-O3 170°; N1-C2-C4-C5 134°,0.00
2,H9-N1-C2-O3 -5°; N1-C2-C4-C5 96°,5.79
3,H9-N1-C2-O3 11°; N1-C2-C4-C5 -166°,11.81

O=C[C@@H]1CSCS1:

conformer,shape,relative energy (kJ/mol)
1,O1-C2-C3-C4 9°,0.00
2,O1-C2-C3-C4 -127°,1.79
3,O1-C2-C3-C4 -123°,2.65
4,O1-C2-C3-C4 123°,9.00

O=[N+]([O-])c1ccc([C@@H]2CSCS2)cc1:

conformer,shape,relative energy (kJ/mol)
1,O1-N2-C4-C5 -180°; C6-C7-C8-C9 21°,0.00
2,O1-N2-C4-C5 0°; C6-C7-C8-C9 83°,0.89
3,O1-N2-C4-C5 179°; C6-C7-C8-C9 63°,1.19

S[C@@H]1CSCS1:

conformer,shape,relative energy (kJ/mol)
1,H7-S1-C2-C3 68°,0.00
2,H7-S1-C2-C3 51°,1.61
3,H7-S1-C2-C3 -79°,3.41
4,H7-S1-C2-C3 -47°,4.62
5,H7-S1-C2-C3 -174°,5.78

c1coc([C@@H]2CSCS2)c1:

conformer,shape,relative energy (kJ/mol)
1,O3-C4-C5-C6 -51°,0.00
2,O3-C4-C5-C6 51°,1.83
3,O3-C4-C5-C6 -94°,4.50
4,O3-C4-C5-C6 55°,5.42

Br[C@@H]1N[C@@H]1C1CC1:

conformer,shape,relative energy (kJ/mol)
1,N3-C4-C5-C6 -10°,0.00
2,N3-C4-C5-C6 68°,6.60
3,N3-C4-C5-C6 -116°,15.27
4,N3-C4-C5-C6 -48°,16.80